Geometry of C=C(C)/C=C\OCc1ccc([N+](=O)[O-])cc1, C12H13NO3, computed (gas phase, Å, at the energy minimum)

Rotational constants (GHz): 1.126, 0.222, 0.198

29
C=C(C)/C=C\OCc1ccc([N+](=O)[O-])cc1 C12H13NO3
C -2.9358 3.3783 1.1613
H -0.5044 1.1739 -1.9457
H 2.6208 0.9126 -0.4934
H -0.8866 3.4963 2.7057
H -0.4267 -2.7678 1.4466
C -0.4721 1.6331 -0.9639
C 0.4921 -1.1272 0.3833
C -1.7328 2.8728 0.8456
H 1.9337 -3.8709 -1.9337
N 0.4322 -4.8358 0.0283
H -3.1032 3.8713 2.1081
H -2.4321 2.1927 -1.0908
H -0.1974 1.9956 2.0702
H 0.0796 -0.3607 1.0232
O 0.9258 -5.6624 -0.7247
H 1.7214 0.8709 -2.0128
C -1.5621 2.2158 -0.4479
C 1.8199 -1.7513 -1.5276
C 1.6531 0.6825 -0.9371
O 0.7407 1.5838 -0.3408
C 0.7375 -3.4213 -0.2205
H -3.7710 3.3074 0.4784
C -0.5775 2.9798 1.7996
C 1.5454 -3.0915 -1.2977
H 2.4393 -1.4723 -2.3700
C 0.2014 -2.4634 0.6246
O -0.2963 -5.0998 0.9732
H 0.2524 3.5213 1.3483
C 1.3027 -0.7637 -0.6897